Tautomeric equilibria (computed, gas phase, 298.15 K, ±0.02 to 0.04 eV):

tautomer A,tautomer B,ΔH (A to B) (eV),ΔG (A to B) (eV),B at equilibrium (%)
CS(=O)(=O)C1(C(O)c2ccncc2)CN(B(O)O)Cc2cn[nH]c21,CS(=O)(=O)C1(C(O)c2ccncc2)CN(B(O)O)Cc2c[nH]nc21,-0.079,-0.066,93
N=C1C=CC(=C2CCC2)C=C1,Nc1ccc(C2=CCC2)cc1,-0.670,-0.676,>99
COC(=O)N1CCC(=C(C)O)CC1=O,COC(=O)N1CCC(C(C)=O)CC1=O,-0.407,-0.423,>99
COC(=O)N1CCC(C(C)=O)C=C1O,COC(=O)N1CCC(C(C)=O)CC1=O,-0.391,-0.424,>99
C=C(O)C1C=C(O)N(C(=O)OC)CC1,COC(=O)N1CCC(C(C)=O)CC1=O,-0.931,-0.993,>99
C=C(O)C1CCN(C(=O)OC)C(=O)C1,COC(=O)N1CCC(C(C)=O)CC1=O,-0.450,-0.497,>99